**Computed acidities (gas phase, 298.15 K, ±2 kJ/mol)**

CC(=O)Nc1nc(C)co1

ion formed: atom | deprotonation enthalpy (kJ/mol)
- CC(=O)[N-]c1nc(C)co1: N | 1442.4
- [CH2-]C(=O)Nc1nc(C)co1: C | 1527.1

Sc1nccs1

- [S-]c1nccs1: S | 1382.4

CC(=O)C=NOC(C)=O

- [CH2-]C(=O)C=NOC(C)=O: C | 1473.5
- [CH2-]C(=O)ON=CC(C)=O: C | 1491.0